Computed bonds broken and formed (isolated molecules, 298.15 K, bond dissociation enthalpies in kcal/mol, ±0.5 kcal/mol)

CC(=O)ON1CCC(S)C1 + Cl → CCl + O=CON1CCC(S)C1
Broken: C-C in CC(=O)ON1CCC(S)C1 91.2, Cl-H in Cl 103.0
Formed: C-Cl in CCl 83.6, C-H in O=CON1CCC(S)C1 97.2
ΔH = 194.2 - 180.8 = 13.4 kcal/mol